## Bond strengths of CS(=O)(=O)C(N)C(=O)NCS, calculated (isolated molecules, 298.15 K, from a machine-learned potential, ±0.5 kcal/mol)

{"bond": "C-S", "radicals_formed": "methyl radical ([CH3]) + NC(C(=O)NCS)[S](=O)=O", "bond_dissociation_enthalpy_kcal_per_mol": 71.8}
{"bond": "C-S", "radicals_formed": "C[S](=O)=O + N[CH]C(=O)NCS", "bond_dissociation_enthalpy_kcal_per_mol": 59.4}
{"bond": "C-N", "radicals_formed": "CS(=O)(=O)[CH]C(=O)NCS + amino radical ([NH2])", "bond_dissociation_enthalpy_kcal_per_mol": 88.3}
{"bond": "C-C", "radicals_formed": "CS(=O)(=O)[CH]N + O=[C]NCS", "bond_dissociation_enthalpy_kcal_per_mol": 80.6}
{"bond": "C-N", "radicals_formed": "CS(=O)(=O)C(N)[C]=O + [NH]CS", "bond_dissociation_enthalpy_kcal_per_mol": 102.6}
{"bond": "C-N", "radicals_formed": "CS(=O)(=O)C(N)C([NH])=O + [CH2]S", "bond_dissociation_enthalpy_kcal_per_mol": 93.8}
{"bond": "C-S", "radicals_formed": "[CH2]NC(=O)C(N)S(C)(=O)=O + sulfanyl radical ([SH])", "bond_dissociation_enthalpy_kcal_per_mol": 68.8}
{"bond": "C-H", "radicals_formed": "[CH2]S(=O)(=O)C(N)C(=O)NCS + hydrogen atom ([H])", "bond_dissociation_enthalpy_kcal_per_mol": 104.5}
{"bond": "C-H", "radicals_formed": "CS(=O)(=O)[C](N)C(=O)NCS + hydrogen atom ([H])", "bond_dissociation_enthalpy_kcal_per_mol": 82.2}
{"bond": "N-H", "radicals_formed": "CS(=O)(=O)C([NH])C(=O)NCS + hydrogen atom ([H])", "bond_dissociation_enthalpy_kcal_per_mol": 104.6}
{"bond": "N-H", "radicals_formed": "CS(=O)(=O)C(N)C(=O)[N]CS + hydrogen atom ([H])", "bond_dissociation_enthalpy_kcal_per_mol": 111.7}
{"bond": "C-H", "radicals_formed": "CS(=O)(=O)C(N)C(=O)N[CH]S + hydrogen atom ([H])", "bond_dissociation_enthalpy_kcal_per_mol": 92.5}
{"bond": "S-H", "radicals_formed": "CS(=O)(=O)C(N)C(=O)NC[S] + hydrogen atom ([H])", "bond_dissociation_enthalpy_kcal_per_mol": 87.4}